**Bonds broken and formed, calculated (gas phase, 298.15 K, bond dissociation enthalpies in kJ/mol, ±2 kJ/mol)**

COCNC(=O)C(C)N + hydrogen fluoride, F → COCNC(=O)C(N)F + methane, C: ΔH 25.4 kJ/mol
  broken: C-C in COCNC(=O)C(C)N 337.1, F-H in hydrogen fluoride, F 570.3
  formed: C-F in COCNC(=O)C(N)F 444.0, C-H in methane, C 438.0